Bond dissociation enthalpies, calculated (isolated molecules, 298.15 K, some bonds left out, ±2 kJ/mol)

**CS(=O)(=O)CCCCN**

bond: radicals formed | bond dissociation enthalpy (kJ/mol)
C-S: [CH3] + NCCCC[S](=O)=O | 297.9
C-S: C[S](=O)=O + [CH2]CCCN | 305.9
C-C: [CH2]S(C)(=O)=O + [CH2]CCN | 390.2
C-C: [CH2]CS(C)(=O)=O + [CH2]CN | 373.4
C-C: [CH2]CCS(C)(=O)=O + [CH2]N | 347.0
C-N: [CH2]CCCS(C)(=O)=O + [NH2] | 360.9
C-H: CS(=O)(=O)[CH]CCCN + [H] | 412.4
C-H: CS(=O)(=O)C[CH]CCN + [H] | 396.5
C-H: CS(=O)(=O)CC[CH]CN + [H] | 408.5
C-H: CS(=O)(=O)CCC[CH]N + [H] | 376.8
N-H: CS(=O)(=O)CCCC[NH] + [H] | 416.8

**O=C(CNCc1cc(C(O)C(=O)O)[nH]n1)c1nnns1**

C-C: O=[C]c1nnns1 + [CH2]NCc1cc(C(O)C(=O)O)[nH]n1 | 349.0
C-N: [CH2]C(=O)c1nnns1 + [NH]Cc1cc(C(O)C(=O)O)[nH]n1 | 323.4
C-N: [NH]CC(=O)c1nnns1 + [CH2]c1cc(C(O)C(=O)O)[nH]n1 | 312.6
C-C: [CH2]NCC(=O)c1nnns1 + O=C(O)C(O)c1c[c]n[nH]1 | 435.3
C-C: O=C(CNCc1c[c][nH]n1)c1nnns1 + O=C(O)[CH]O | 394.4
C-O: O=C(O)[CH]c1cc(CNCC(=O)c2nnns2)n[nH]1 + [OH] | 310.5
C-C: O=C(CNCc1cc([CH]O)[nH]n1)c1nnns1 + O=[C]O | 325.2
C-O: O=[C]C(O)c1cc(CNCC(=O)c2nnns2)n[nH]1 + [OH] | 456.1
C-C: O=[C]CNCc1cc(C(O)C(=O)O)[nH]n1 + [c]1nnns1 | 416.1
C-H: O=C([CH]NCc1cc(C(O)C(=O)O)[nH]n1)c1nnns1 + [H] | 299.8
N-H: O=C(C[N]Cc1cc(C(O)C(=O)O)[nH]n1)c1nnns1 + [H] | 406.9
C-H: O=C(CN[CH]c1cc(C(O)C(=O)O)[nH]n1)c1nnns1 + [H] | 355.9
C-H: O=C(CNCc1[c]c(C(O)C(=O)O)[nH]n1)c1nnns1 + [H] | 505.1
C-H: O=C(O)[C](O)c1cc(CNCC(=O)c2nnns2)n[nH]1 + [H] | 321.9
O-H: [O]C(C(=O)O)c1cc(CNCC(=O)c2nnns2)n[nH]1 + [H] | 452.9
O-H: [O]C(=O)C(O)c1cc(CNCC(=O)c2nnns2)n[nH]1 + [H] | 470.8
N-H: O=C(CNCC1=N[N]C(C(O)C(=O)O)=C1)c1nnns1 + [H] | 444.5

**Cc1ccc(CC=C[Si](C)(C)C)cc1**

C-C: [CH3] + C[Si](C)(C)C=CCc1cc[c]cc1 | 431.9
C-C: Cc1cc[c]cc1 + [CH2]C=C[Si](C)(C)C | 369.8
C-C: [CH2]c1ccc(C)cc1 + [CH]=C[Si](C)(C)C | 358.7
C-Si: [CH]=CCc1ccc(C)cc1 + C[Si](C)C | 429.7
C-Si: Cc1ccc(CC=C[Si](C)C)cc1 + [CH3] | 382.8
C-H: [CH2]c1ccc(CC=C[Si](C)(C)C)cc1 + [H] | 373.4
C-H: Cc1[c]cc(CC=C[Si](C)(C)C)cc1 + [H] | 470.1
C-H: Cc1c[c]c(CC=C[Si](C)(C)C)cc1 + [H] | 470.8
C-H: Cc1ccc([CH]C=C[Si](C)(C)C)cc1 + [H] | 339.7
C-H: Cc1ccc(C[C]=C[Si](C)(C)C)cc1 + [H] | 441.7
C-H: Cc1ccc(CC=[C][Si](C)(C)C)cc1 + [H] | 430.3
C-H: [CH2][Si](C)(C)C=CCc1ccc(C)cc1 + [H] | 424.1

**NC1CCC(Cl)CC1**

C-N: [NH2] + ClC1CC[CH]CC1 | 363.5
C-Cl: NC1CC[CH]CC1 + [Cl] | 361.1
N-H: [NH]C1CCC(Cl)CC1 + [H] | 422.3
C-H: N[C]1CCC(Cl)CC1 + [H] | 381.7
C-H: NC1[CH]CC(Cl)CC1 + [H] | 418.4
C-H: NC1C[CH]C(Cl)CC1 + [H] | 411.8
C-H: NC1CC[C](Cl)CC1 + [H] | 404.7

**CSSCC(C)C**

C-S: [CH3] + CC(C)CS[S] | 244.0
S-S: C[S] + CC(C)C[S] | 270.2
C-S: CS[S] + [CH2]C(C)C | 249.3
C-C: [CH2]SSC + C[CH]C | 346.8
C-C: C[CH]CSSC + [CH3] | 363.6
C-H: [CH2]SSCC(C)C + [H] | 398.0
C-H: CSS[CH]C(C)C + [H] | 395.5
C-H: CSSC[C](C)C + [H] | 398.5
C-H: [CH2]C(C)CSSC + [H] | 425.9

**CC(=O)NC1CCC(Cl)CC1**

C-C: [CH3] + O=[C]NC1CCC(Cl)CC1 | 369.5
C-N: C[C]=O + [NH]C1CCC(Cl)CC1 | 406.3
C-N: CC([NH])=O + ClC1CC[CH]CC1 | 404.2
C-Cl: CC(=O)NC1CC[CH]CC1 + [Cl] | 360.7
C-H: [CH2]C(=O)NC1CCC(Cl)CC1 + [H] | 411.9
N-H: CC(=O)[N]C1CCC(Cl)CC1 + [H] | 449.7
C-H: CC(=O)N[C]1CCC(Cl)CC1 + [H] | 398.9
C-H: CC(=O)NC1[CH]CC(Cl)CC1 + [H] | 417.6
C-H: CC(=O)NC1C[CH]C(Cl)CC1 + [H] | 411.2
C-H: CC(=O)NC1CC[C](Cl)CC1 + [H] | 405.3

**CC(C)c1cc(O)cc(C(F)(F)F)c1**

C-C: [CH3] + C[CH]c1cc(O)cc(C(F)(F)F)c1 | 321.4
C-C: C[CH]C + Oc1c[c]cc(C(F)(F)F)c1 | 426.2
C-O: CC(C)c1c[c]cc(C(F)(F)F)c1 + [OH] | 468.0
C-C: CC(C)c1c[c]cc(O)c1 + F[C](F)F | 462.8
C-F: CC(C)c1cc(O)cc([C](F)F)c1 + [F] | 499.3
C-H: [CH2]C(C)c1cc(O)cc(C(F)(F)F)c1 + [H] | 425.6
C-H: C[C](C)c1cc(O)cc(C(F)(F)F)c1 + [H] | 363.2
C-H: CC(C)c1[c]c(O)cc(C(F)(F)F)c1 + [H] | 473.8
O-H: CC(C)c1cc([O])cc(C(F)(F)F)c1 + [H] | 371.4
C-H: CC(C)c1cc(O)[c]c(C(F)(F)F)c1 + [H] | 481.6
C-H: CC(C)c1[c]c(C(F)(F)F)cc(O)c1 + [H] | 478.7

**CC(=O)NCNC(=O)NCC=O**

C-C: [CH3] + O=[C]NCNC(=O)NCC=O | 374.2
C-N: C[C]=O + [NH]CNC(=O)NCC=O | 417.8
C-N: CC([NH])=O + [CH2]NC(=O)NCC=O | 396.4
C-N: [CH2]NC(C)=O + [NH]C(=O)NCC=O | 378.2
C-N: CC(=O)NC[NH] + O=[C]NCC=O | 411.9
C-N: CC(=O)NCN[C]=O + [NH]CC=O | 405.6
C-N: CC(=O)NCNC([NH])=O + [CH2]C=O | 359.0
C-C: [CH2]NC(=O)NCNC(C)=O + [CH]=O | 326.8
C-H: [CH2]C(=O)NCNC(=O)NCC=O + [H] | 411.2
N-H: CC(=O)[N]CNC(=O)NCC=O + [H] | 459.5
C-H: CC(=O)N[CH]NC(=O)NCC=O + [H] | 391.5
N-H: CC(=O)NC[N]C(=O)NCC=O + [H] | 447.8
N-H: CC(=O)NCNC(=O)[N]CC=O + [H] | 443.3
C-H: CC(=O)NCNC(=O)N[CH]C=O + [H] | 330.0
C-H: CC(=O)NCNC(=O)NC[C]=O + [H] | 383.7